**Reaction enthalpies from bond strengths, computed (isolated molecules, 298.15 K, bond dissociation enthalpies in kcal/mol, machine-learned potential, ±0.6 kcal/mol)**

CC(C)(C)c1nccc(Br)n1 + hydrogen fluoride (F) -> CC(C)(C)F + Brc1ccncn1; broken C-C in CC(C)(C)c1nccc(Br)n1 99.9, F-H in hydrogen fluoride (F) 136.3; formed C-F in CC(C)(C)F 116.8, C-H in Brc1ccncn1 109.5; ΔH 236.2 - 226.3 = 9.9 kcal/mol

CC(C)(C)c1nccc([N+](=O)[O-])n1 + hydrogen chloride (Cl) -> CC(C)(Cl)c1nccc([N+](=O)[O-])n1 + methane (C); broken C-C in CC(C)(C)c1nccc([N+](=O)[O-])n1 74.5, Cl-H in hydrogen chloride (Cl) 103.0; formed C-Cl in CC(C)(Cl)c1nccc([N+](=O)[O-])n1 69.0, C-H in methane (C) 104.7; ΔH 177.5 - 173.7 = 3.8 kcal/mol